Reaction energies (calculated, gas phase, 298.15 K, ±0.03 eV):

reaction: type, heat of reaction (eV), ΔG (eV), log10 K
Fc1nccnn1 + ClCl (chlorine) -> Fc1nncc(Cl)n1 + Cl (hydrogen chloride): chlorination of the aromatic ring, -1.269, -1.248, 21.1
Fc1nccnn1 + O[N+](=O)[O-] (nitric acid) -> O=[N+]([O-])c1cnnc(F)n1 + O (water): nitration of the aromatic ring with nitric acid, -0.958, -0.906, 15.3
Fc1ncn(C#Cc2cnoc2C(F)(F)F)n1 + [H][H] (hydrogen) -> Fc1ncn(C=Cc2cnoc2C(F)(F)F)n1: hydrogenation of the C#C bond to C=C, -2.302, -1.903, 32.2
Fc1ncn(C#Cc2cnoc2C(F)(F)F)n1 + O[N+](=O)[O-] (nitric acid) -> O=[N+]([O-])c1noc(C(F)(F)F)c1C#Cn1cnc(F)n1 + O (water): nitration of the aromatic ring with nitric acid, -0.735, -0.672, 11.4
Fc1ncnc(Br)n1 + O[N+](=O)[O-] (nitric acid) -> O=[N+]([O-])c1nc(F)nc(Br)n1 + O (water): nitration of the aromatic ring with nitric acid, -0.838, -0.783, 13.2
Fc1ncnc(Br)n1 + Cl (hydrogen chloride) -> Fc1ncnc(Cl)n1 + Br (hydrogen bromide): exchange of bromine for chlorine, -0.003, -0.002, 0.0